Conformers, calculated (gas phase, atoms numbered as in the SMILES, hydrogens last, ±0.4 kJ/mol):

NCC/C(=N\O)Oc1ccccc1

conformer  shape                                                                                         relative energy (kJ/mol)
1          H14-N1-C2-C3 60°; N1-C2-C3-C4 -61°; C2-C3-C4-N5 103°; C4-N5-O6-H20 176°; C3-C4-O7-C8 177°     0.00
2          H14-N1-C2-C3 -176°; N1-C2-C3-C4 -53°; C2-C3-C4-N5 113°; C4-N5-O6-H20 -180°; C3-C4-O7-C8 158°  0.17
3          H14-N1-C2-C3 59°; N1-C2-C3-C4 180°; C2-C3-C4-N5 85°; C4-N5-O6-H20 180°; C3-C4-O7-C8 177°      2.40
4          H14-N1-C2-C3 55°; N1-C2-C3-C4 61°; C2-C3-C4-N5 80°; C4-N5-O6-H20 178°; C3-C4-O7-C8 179°       2.54
5          H14-N1-C2-C3 -69°; N1-C2-C3-C4 180°; C2-C3-C4-N5 -89°; C4-N5-O6-H20 -178°; C3-C4-O7-C8 -174°  3.31

CC(=O)NN1CC[C@@H](C#N)CC1=O

conformer  shape                                relative energy (kJ/mol)
1          C1-C2-N4-N5 162°; C2-N4-N5-C6 87°    0.00
2          C1-C2-N4-N5 166°; C2-N4-N5-C6 82°    1.49
3          C1-C2-N4-N5 -166°; C2-N4-N5-C6 -81°  3.06
4          C1-C2-N4-N5 -161°; C2-N4-N5-C6 -87°  7.63
5          C1-C2-N4-N5 20°; C2-N4-N5-C6 -110°   10.38

CC(=O)Nc1ccc(N(C)C)s1

conformer  shape                                                     relative energy (kJ/mol)
1          C1-C2-N4-C5 -179°; C2-N4-C5-C6 -179°; C7-C8-N9-C10 -143°  0.00
2          C1-C2-N4-C5 5°; C2-N4-C5-C6 -94°; C7-C8-N9-C10 -13°       0.69
3          C1-C2-N4-C5 -178°; C2-N4-C5-C6 0°; C7-C8-N9-C10 -7°       4.75

C=CCCSSCCC

conformer  shape                                                                                     relative energy (kJ/mol)
1          C1-C2-C3-C4 122°; C2-C3-C4-S5 62°; C3-C4-S5-S6 63°; C4-S5-S6-C7 -95°; S5-S6-C7-C8 -63°    0.00
2          C1-C2-C3-C4 116°; C2-C3-C4-S5 179°; C3-C4-S5-S6 -66°; C4-S5-S6-C7 -95°; S5-S6-C7-C8 66°   0.25
3          C1-C2-C3-C4 -115°; C2-C3-C4-S5 -175°; C3-C4-S5-S6 -66°; C4-S5-S6-C7 95°; S5-S6-C7-C8 67°  0.71
4          C1-C2-C3-C4 128°; C2-C3-C4-S5 -62°; C3-C4-S5-S6 -70°; C4-S5-S6-C7 94°; S5-S6-C7-C8 56°    0.88
5          C1-C2-C3-C4 117°; C2-C3-C4-S5 -178°; C3-C4-S5-S6 -65°; C4-S5-S6-C7 95°; S5-S6-C7-C8 62°   0.94

CN(C)[SiH2]OCCc1ccccc1

conformer  shape                                                                                           relative energy (kJ/mol)
1          C1-N2-Si4-O5 -83°; N2-Si4-O5-C6 -84°; Si4-O5-C6-C7 130°; O5-C6-C7-C8 -68°; C6-C7-C8-C9 89°      0.00
2          C1-N2-Si4-O5 91°; N2-Si4-O5-C6 134°; Si4-O5-C6-C7 -124°; O5-C6-C7-C8 63°; C6-C7-C8-C9 65°       4.59
3          C1-N2-Si4-O5 72°; N2-Si4-O5-C6 61°; Si4-O5-C6-C7 -94°; O5-C6-C7-C8 -179°; C6-C7-C8-C9 86°       5.11
4          C1-N2-Si4-O5 88°; N2-Si4-O5-C6 -64°; Si4-O5-C6-C7 -160°; O5-C6-C7-C8 -179°; C6-C7-C8-C9 -86°    7.23
5          C1-N2-Si4-O5 -80°; N2-Si4-O5-C6 -174°; Si4-O5-C6-C7 -174°; O5-C6-C7-C8 -178°; C6-C7-C8-C9 -85°  11.02

C[C@@H]([C@@H]1CCCNC1)[C@H]1NCOC[C@@H](C#N)[C@@H]1C(F)(F)F

conformer  shape                                                                           relative energy (kJ/mol)
1          C1-C2-C3-C4 -165°; C1-C2-C9-N10 -51°; C14-C17-C18-F19 56°                       0.00
2          C1-C2-C3-C4 -165°; C1-C2-C9-N10 -50°; C14-C17-C18-F19 175°                      0.05
3          C1-C2-C3-C4 -36°; C1-C2-C9-N10 -57°; C14-C17-C18-F19 75°; C2 on C3 axial        1.26
4          C1-C2-C3-C4 66°; C1-C2-C9-N10 -46°; C14-C17-C18-F19 179°                        1.59
5          C1-C2-C3-C4 -44°; C1-C2-C9-N10 163°; C14-C17-C18-F19 165°; C2 on C3 equatorial  3.59